**Bond strengths, computed (gas phase, 298.15 K, machine-learned potential, ±0.03 eV)**

**CCc1cccc2ccc(-c3ccccc3)cc12**

| bond | radicals formed | bond dissociation enthalpy (eV) |
| --- | --- | --- |
| C-C | [CH3] (methyl radical) + [CH2]c1cccc2ccc(-c3ccccc3)cc12 | 3.303 |
| C-H | C[CH]c1cccc2ccc(-c3ccccc3)cc12 + [H] (hydrogen atom) | 3.755 |
| C-H | [CH2]Cc1cccc2ccc(-c3ccccc3)cc12 + [H] (hydrogen atom) | 4.389 |
| C-C | [CH2]C (ethyl radical) + [c]1cccc2ccc(-c3ccccc3)cc12 | 4.436 |
| C-H | CCc1cccc2ccc(-c3ccccc3)[c]c12 + [H] (hydrogen atom) | 4.841 |
| C-H | CCc1[c]ccc2ccc(-c3ccccc3)cc12 + [H] (hydrogen atom) | 4.873 |
| C-H | CCc1cccc2ccc(-c3[c]cccc3)cc12 + [H] (hydrogen atom) | 4.876 |
| C-H | CCc1cccc2ccc(-c3c[c]ccc3)cc12 + [H] (hydrogen atom) | 4.879 |
| C-H | CCc1cccc2c[c]c(-c3ccccc3)cc12 + [H] (hydrogen atom) | 4.881 |
| C-H | CCc1c[c]cc2ccc(-c3ccccc3)cc12 + [H] (hydrogen atom) | 4.884 |
| C-H | CCc1cccc2[c]cc(-c3ccccc3)cc12 + [H] (hydrogen atom) | 4.894 |
| C-H | CCc1cccc2ccc(-c3cc[c]cc3)cc12 + [H] (hydrogen atom) | 4.897 |
| C-H | CCc1cc[c]c2ccc(-c3ccccc3)cc12 + [H] (hydrogen atom) | 4.910 |
| C-C | CCc1cccc2cc[c]cc12 + [c]1ccccc1 (phenyl radical) | 5.131 |

**CCc1cccc2ccc(Br)cc12**

| bond | radicals formed | bond dissociation enthalpy (eV) |
| --- | --- | --- |
| C-C | [CH3] (methyl radical) + [CH2]c1cccc2ccc(Br)cc12 | 3.312 |
| C-Br | CCc1cccc2cc[c]cc12 + [Br] (bromine atom) | 3.573 |
| C-H | C[CH]c1cccc2ccc(Br)cc12 + [H] (hydrogen atom) | 3.758 |
| C-H | [CH2]Cc1cccc2ccc(Br)cc12 + [H] (hydrogen atom) | 4.394 |
| C-C | [CH2]C (ethyl radical) + Brc1ccc2ccc[c]c2c1 | 4.447 |
| C-H | CCc1[c]ccc2ccc(Br)cc12 + [H] (hydrogen atom) | 4.875 |
| C-H | CCc1c[c]cc2ccc(Br)cc12 + [H] (hydrogen atom) | 4.891 |
| C-H | CCc1cccc2ccc(Br)[c]c12 + [H] (hydrogen atom) | 4.901 |
| C-H | CCc1cccc2[c]cc(Br)cc12 + [H] (hydrogen atom) | 4.902 |
| C-H | CCc1cc[c]c2ccc(Br)cc12 + [H] (hydrogen atom) | 4.918 |
| C-H | CCc1cccc2c[c]c(Br)cc12 + [H] (hydrogen atom) | 4.952 |